Calculated enthalpies of isomers (isolated molecules, 298.15 K)

**C8H17NO (±0.8 kJ/mol)**

isomer: relative enthalpy (kJ/mol)
- CC(C)(C)[C@H]1C[C@@H](N)CO1: 0
- CC(C)(C)[C@H]1C[C@H](N)CO1: 2

**C14H21OPS (±3 kJ/mol)**

- CCc1cccc(P(C)C)c1O[C@H]1CCCS1: 0
- CP(C)c1cccc(CS[C@H]2CCCOC2)c1: 17
- COC[P@](C)c1ccc2c(c1)CC[C@H](S)CC2: 33

**C4HFN4O2 (±0.9 kJ/mol)**

- N#C/C(=N\O)c1noc(F)n1: 0
- N#C/C(=N/O)c1noc(F)n1: 10

**C16H21F2O4P (±1.4 kJ/mol)**

- COC(=O)c1c(C(C)=O)ccc(C(F)F)c1[P@](C)[C@@H](C)CCO: 0
- COC(=O)c1c(C(C)=O)ccc(C(F)F)c1[P@](C)[C@H](C)CCO: 9

**C8H14N2O3 (±1 kJ/mol)**

- CN(C)[C@H]1CCC(=O)[C@H]([N+](=O)[O-])C1: 0
- CN(C)[C@H]1CCC(=O)[C@@H]([N+](=O)[O-])C1: 7

**C14H13N5O2 (±4 kJ/mol)**

- CC(=O)N[C@H](Nc1cocn1)c1ncnc2ccccc12: 0
- Cc1n[nH]c(CN)c1C(=O)Oc1cnc2ccccc2n1: 11
- CCOc1cc2cnncc2cc1NC(=O)c1cnc[nH]1: 64
- O=C(c1cccc2[nH]cnc12)N(CCO)c1ccnnc1: 96
- C[C@H](c1cccc(OC(=O)c2ccc[nH]2)c1)c1nn[nH]n1: 109
- N/C(=N\O)c1cn[nH]c1OCc1cncc2ccccc12: 210
- O=[N+]([O-])Cc1nccc2[nH]cc(NCc3ccccn3)c12: 283
- CN(C#Cc1ccccc1)c1ncc([N+](=O)[O-])nc1CN: 504

**C16H18N4S (±4 kJ/mol)**

- C[C@H]1Cc2cccc(Nc3cnc4c(n3)CCN4)c2CS1: 0
- c1ccc(S[C@]23CCCC[C@@H]2CNc2ncnnc23)cc1: 47
- c1ncc(/N=N/c2ccc3c(c2)[C@H]2CCC[C@@H]2SCC3)[nH]1: 102
- C(=N\c1ccc2nncnc2c1)/[C@H]1C[C@H]2CCCC[C@H]2S1: 120

**C7H14FOP (±1.9 kJ/mol)**

- CP(C)C[C@H]1OCC[C@@H]1F: 0
- CP(C)[C@H](CC=O)CCF: 10